Bond lengths and angles (computed, isolated molecules, atoms numbered as in the SMILES, hydrogens last)

C=C(C)[C@@H]1CC[C@@H]1c1ccc([N+](=O)[O-])cc1

bond: length (Å)
C1=C2: 1.336
C2-C3: 1.501
C2-C4: 1.501
C4-C5: 1.543
C5-C6: 1.541
C6-C7: 1.543
C7-C8: 1.495
C8:C9: 1.398
C9:C10: 1.387
C10:C11: 1.386
C11-N12: 1.467
N12=O13: 1.223
N12-O14: 1.223
C11:C15: 1.386
C15:C16: 1.388
C7-C4: 1.584
C16:C8: 1.397
C1-H17: 1.081
C1-H18: 1.081
C3-H19: 1.091
C3-H20: 1.092
C3-H21: 1.088
C4-H22: 1.091
C5-H23: 1.087
C5-H24: 1.089
C6-H25: 1.087
C6-H26: 1.088
C7-H27: 1.091
C9-H28: 1.082
C10-H29: 1.078
C15-H30: 1.079
C16-H31: 1.080

angle: value (degrees)
C1-C2-C3: 121.4
C1-C2-C4: 123.9
C3-C2-C4: 114.7
C2-C4-C5: 117.2
C2-C4-C7: 114.2
C5-C4-C7: 86.9
C4-C5-C6: 89.3
C5-C6-C7: 88.5
C6-C7-C8: 121.5
C6-C7-C4: 87.8
C8-C7-C4: 120.4
C7-C8-C9: 119.5
C7-C8-C16: 122.0
C9-C8-C16: 118.5

C=C[C@@H]1CC[C@H]1Br

bond: length (Å)
C1=C2: 1.332
C2-C3: 1.484
C3-C4: 1.554
C4-C5: 1.546
C5-C6: 1.530
C6-Br7: 1.935
C6-C3: 1.539
C1-H8: 1.080
C1-H9: 1.082
C2-H10: 1.086
C3-H11: 1.091
C4-H12: 1.089
C4-H13: 1.086
C5-H14: 1.088
C5-H15: 1.086
C6-H16: 1.087

angle: value (degrees)
C1-C2-C3: 124.3
C2-C3-C4: 119.9
C2-C3-C6: 118.5
C4-C3-C6: 86.0
C3-C4-C5: 88.6
C4-C5-C6: 86.6
C5-C6-Br7: 118.9
C5-C6-C3: 89.8
Br7-C6-C3: 118.0

C=C[C@@H]1CC[C@H]1C(=O)OC

bond: length (Å)
C1=C2: 1.333
C2-C3: 1.484
C3-C4: 1.548
C4-C5: 1.542
C5-C6: 1.544
C6-C7: 1.496
C7=O8: 1.206
C7-O9: 1.343
O9-C10: 1.432
C6-C3: 1.558
C1-H11: 1.080
C1-H12: 1.082
C2-H13: 1.086
C3-H14: 1.091
C4-H15: 1.087
C4-H16: 1.090
C5-H17: 1.088
C5-H18: 1.087
C6-H19: 1.088
C10-H20: 1.087
C10-H21: 1.087
C10-H22: 1.084

angle: value (degrees)
C1-C2-C3: 124.3
C2-C3-C4: 119.6
C2-C3-C6: 118.3
C4-C3-C6: 87.5
C3-C4-C5: 88.3
C4-C5-C6: 88.2
C5-C6-C7: 117.6
C5-C6-C3: 87.8
C7-C6-C3: 116.1
C6-C7-O8: 124.4
C6-C7-O9: 112.3
O8-C7-O9: 123.3
C7-O9-C10: 114.3

C=C[C@@H]1CC[C@@H]1[C@H]1CO1

bond: length (Å)
C1=C2: 1.332
C2-C3: 1.490
C3-C4: 1.544
C4-C5: 1.545
C5-C6: 1.549
C6-C7: 1.495
C7-C8: 1.461
C8-O9: 1.432
C6-C3: 1.561
O9-C7: 1.431
C1-H10: 1.082
C1-H11: 1.080
C2-H12: 1.085
C3-H13: 1.093
C4-H14: 1.087
C4-H15: 1.089
C5-H16: 1.089
C5-H17: 1.088
C6-H18: 1.089
C7-H19: 1.086
C8-H20: 1.082
C8-H21: 1.083

angle: value (degrees)
C1-C2-C3: 124.8
C2-C3-C4: 120.6
C2-C3-C6: 118.6
C4-C3-C6: 88.7
C3-C4-C5: 88.5
C4-C5-C6: 89.1
C5-C6-C7: 112.5
C5-C6-C3: 87.8
C7-C6-C3: 113.3
C6-C7-C8: 121.3
C6-C7-O9: 116.0
C8-C7-O9: 59.3
C7-C8-O9: 59.3
C8-O9-C7: 61.4